Calculated reaction enthalpies from bond strengths (isolated molecules, 298.15 K, bond dissociation enthalpies in kJ/mol, machine-learned potential, ±2 kJ/mol)

Nc1nccnc1Cl + C (methane) → Cc1nccnc1Cl + N (ammonia): ΔH 14.4 kJ/mol
  broken: C-N in Nc1nccnc1Cl 453.1, C-H in C (methane) 438.0
  formed: C-C in Cc1nccnc1Cl 428.1, N-H in N (ammonia) 448.6

Nc1ncnc(NO)n1 + ClCl (chlorine) → ONc1ncnc(Cl)n1 + NCl: ΔH 74.5 kJ/mol
  broken: C-N in Nc1ncnc(NO)n1 479.0, Cl-Cl in ClCl (chlorine) 242.0
  formed: C-Cl in ONc1ncnc(Cl)n1 390.1, N-Cl in NCl 256.4

Nc1ncon1 + OO (hydrogen peroxide) → NO (hydroxylamine) + Oc1ncon1: ΔH -77.7 kJ/mol
  broken: N-C in Nc1ncon1 482.6, O-O in OO (hydrogen peroxide) 209.5
  formed: N-O in NO (hydroxylamine) 265.9, C-O in Oc1ncon1 503.9

Nc1nnc(C(=O)O)s1 + [H][H] (hydrogen) → O=C(O)c1nncs1 + N (ammonia): ΔH -32.7 kJ/mol
  broken: C-N in Nc1nnc(C(=O)O)s1 461.6, H-H in [H][H] (hydrogen) 435.4
  formed: C-H in O=C(O)c1nncs1 481.1, N-H in N (ammonia) 448.6